**Computed bond dissociation enthalpies (isolated molecules, 298.15 K, ±0.02 eV)**

**CP(C)C=CCO**

bond	radicals formed	bond dissociation enthalpy (eV)
C-P	[CH3] + C[P]C=CCO	3.041
C-P	C[P]C + [CH]=CCO	3.673
C-C	[CH]=CP(C)C + [CH2]O	4.176
C-O	[CH2]C=CP(C)C + [OH]	3.419
C-H	[CH2]P(C)C=CCO + [H]	4.250
C-H	CP(C)[C]=CCO + [H]	4.391
C-H	CP(C)C=[C]CO + [H]	4.609
C-H	CP(C)C=C[CH]O + [H]	3.282
O-H	CP(C)C=CC[O] + [H]	4.588

**CP(C)C=CCl**

bond	radicals formed	bond dissociation enthalpy (eV)
C-P	[CH3] + C[P]C=CCl	3.047
C-P	C[P]C + [CH]=CCl	3.736
C-Cl	[CH]=CP(C)C + [Cl]	4.090
C-H	[CH2]P(C)C=CCl + [H]	4.248
C-H	CP(C)[C]=CCl + [H]	4.447
C-H	CP(C)C=[C]Cl + [H]	4.687

**CP(C)C=Cc1ccc([N+](=O)[O-])cc1**

bond	radicals formed	bond dissociation enthalpy (eV)
C-P	[CH3] + C[P]C=Cc1ccc([N+](=O)[O-])cc1	2.954
C-P	C[P]C + [CH]=Cc1ccc([N+](=O)[O-])cc1	3.682
C-C	[CH]=CP(C)C + O=[N+]([O-])c1cc[c]cc1	5.040
C-H	[CH2]P(C)C=Cc1ccc([N+](=O)[O-])cc1 + [H]	4.244
C-H	CP(C)[C]=Cc1ccc([N+](=O)[O-])cc1 + [H]	4.387
C-H	CP(C)C=[C]c1ccc([N+](=O)[O-])cc1 + [H]	4.330
C-H	CP(C)C=Cc1[c]cc([N+](=O)[O-])cc1 + [H]	4.889
C-H	CP(C)C=Cc1c[c]c([N+](=O)[O-])cc1 + [H]	5.003
C-N	CP(C)C=Cc1cc[c]cc1 + O=[N+][O-]	3.205

**CS(=O)(=O)C=CCC#N**

bond	radicals formed	bond dissociation enthalpy (eV)
C-S	[CH3] + N#CCC=C[S](=O)=O	3.156
C-S	C[S](=O)=O + [CH]=CCC#N	3.528
C-C	[CH]=CS(C)(=O)=O + [CH2]C#N	4.061
C-C	[CH2]C=CS(C)(=O)=O + [C]#N	4.541
C-H	[CH2]S(=O)(=O)C=CCC#N + [H]	4.529
C-H	CS(=O)(=O)[C]=CCC#N + [H]	4.897
C-H	CS(=O)(=O)C=[C]CC#N + [H]	4.750
C-H	CS(=O)(=O)C=C[CH]C#N + [H]	3.592